Bond dissociation enthalpy by substituent (computed, isolated molecules, 298.15 K, machine-learned potential, ±2 kJ/mol)

substituent	molecule	product	bond dissociation enthalpy (kJ/mol)
dimethylamino	CN(C)CC(=O)N(C)CC(N)=O	CN(C)CC(=O)[N]CC(N)=O + [CH3]	374
acetoxy	CC(=O)OCC(=O)N(C)CC(N)=O	CC(=O)OCC(=O)[N]CC(N)=O + [CH3]	375
ethyl	CCCC(=O)N(C)CC(N)=O	CCCC(=O)[N]CC(N)=O + [CH3]	378
methoxycarbonyl	COC(=O)CC(=O)N(C)CC(N)=O	COC(=O)CC(=O)[N]CC(N)=O + [CH3]	379
carboxy	CN(CC(N)=O)C(=O)CC(=O)O	[CH3] + NC(=O)C[N]C(=O)CC(=O)O	380
ethynyl	C#CCC(=O)N(C)CC(N)=O	C#CCC(=O)[N]CC(N)=O + [CH3]	382
carbamoyl	CN(CC(N)=O)C(=O)CC(N)=O	[CH3] + NC(=O)C[N]C(=O)CC(N)=O	382
methylsulfonyl	CN(CC(N)=O)C(=O)CS(C)(=O)=O	[CH3] + CS(=O)(=O)CC(=O)[N]CC(N)=O	386

substituent	molecule	product	bond dissociation enthalpy (kJ/mol)
dimethylamino	CN(C)c1cccc(S(=O)(=O)NCO)c1	CN(C)c1[c]c(S(=O)(=O)NCO)ccc1 + [H]	473
acetyl	CC(=O)c1cccc(S(=O)(=O)NCO)c1	CC(=O)c1[c]c(S(=O)(=O)NCO)ccc1 + [H]	476
vinyl	C=Cc1cccc(S(=O)(=O)NCO)c1	C=Cc1[c]c(S(=O)(=O)NCO)ccc1 + [H]	477
methyl	Cc1cccc(S(=O)(=O)NCO)c1	Cc1[c]c(S(=O)(=O)NCO)ccc1 + [H]	479
hydroxy	O=S(=O)(NCO)c1cccc(O)c1	O=S(=O)(NCO)c1[c]c(O)ccc1 + [H]	483
methoxycarbonyl	COC(=O)c1cccc(S(=O)(=O)NCO)c1	COC(=O)c1[c]c(S(=O)(=O)NCO)ccc1 + [H]	483
chloro	O=S(=O)(NCO)c1cccc(Cl)c1	O=S(=O)(NCO)c1[c]c(Cl)ccc1 + [H]	486
fluoro	O=S(=O)(NCO)c1cccc(F)c1	O=S(=O)(NCO)c1[c]c(F)ccc1 + [H]	490

substituent	molecule	product	bond dissociation enthalpy (kJ/mol)
ethyl	CCC(O)C(=O)OC	[CH2]OC(=O)C(O)CC + [H]	418
isopropyl	COC(=O)C(O)C(C)C	[CH2]OC(=O)C(O)C(C)C + [H]	418
methyl	COC(=O)C(C)O	[CH2]OC(=O)C(C)O + [H]	418
cyclopropyl	COC(=O)C(O)C1CC1	[CH2]OC(=O)C(O)C1CC1 + [H]	418
amino	COC(=O)C(N)O	[CH2]OC(=O)C(N)O + [H]	418
benzyl	COC(=O)C(O)Cc1ccccc1	[CH2]OC(=O)C(O)Cc1ccccc1 + [H]	419
trifluoromethyl	COC(=O)C(O)C(F)(F)F	[CH2]OC(=O)C(O)C(F)(F)F + [H]	421
methylsulfonyl	COC(=O)C(O)S(C)(=O)=O	[CH2]OC(=O)C(O)S(C)(=O)=O + [H]	422